Conformers (computed, isolated molecules, atoms numbered as in the SMILES, hydrogens last, ±0.004 eV)

**CS(=O)(=O)COC(=S)CCl**

{"conformer": "1", "shape": "C1-S2-C5-O6 58°; S2-C5-O6-C7 180°; C5-O6-C7-S8 -3°; O6-C7-C9-Cl10 -64°", "energy_above_the_lowest_ev": 0.000}
{"conformer": "2", "shape": "C1-S2-C5-O6 62°; S2-C5-O6-C7 -107°; C5-O6-C7-S8 -5°; O6-C7-C9-Cl10 -76°", "energy_above_the_lowest_ev": 0.006}
{"conformer": "3", "shape": "C1-S2-C5-O6 67°; S2-C5-O6-C7 100°; C5-O6-C7-S8 4°; O6-C7-C9-Cl10 -57°", "energy_above_the_lowest_ev": 0.030}
{"conformer": "4", "shape": "C1-S2-C5-O6 118°; S2-C5-O6-C7 -87°; C5-O6-C7-S8 -4°; O6-C7-C9-Cl10 61°", "energy_above_the_lowest_ev": 0.062}
{"conformer": "5", "shape": "C1-S2-C5-O6 -180°; S2-C5-O6-C7 175°; C5-O6-C7-S8 -2°; O6-C7-C9-Cl10 -79°", "energy_above_the_lowest_ev": 0.157}

**CN(C)c1cccc2cc(Cl)[nH]c12**

{"conformer": "1", "shape": "C1-N2-C4-C5 -62°", "energy_above_the_lowest_ev": 0.000}
{"conformer": "2", "shape": "C1-N2-C4-C5 -115°", "energy_above_the_lowest_ev": 0.122}
{"conformer": "3", "shape": "C1-N2-C4-C5 -150°", "energy_above_the_lowest_ev": 0.127}

**C=C[C@H](OC/C=C/C(=C)C)OC(F)(F)F**

{"conformer": "1", "shape": "C1-C2-C3-O4 -127°; C2-C3-O4-C5 166°; C3-O4-C5-C6 -78°; O4-C5-C6-C7 -9°; C6-C7-C8-C9 -179°", "energy_above_the_lowest_ev": 0.000}
{"conformer": "2", "shape": "C1-C2-C3-O4 -127°; C2-C3-O4-C5 173°; C3-O4-C5-C6 -174°; O4-C5-C6-C7 125°; C6-C7-C8-C9 -179°", "energy_above_the_lowest_ev": 0.020}
{"conformer": "3", "shape": "C1-C2-C3-O4 127°; C2-C3-O4-C5 169°; C3-O4-C5-C6 -174°; O4-C5-C6-C7 1°; C6-C7-C8-C9 -180°", "energy_above_the_lowest_ev": 0.033}
{"conformer": "4", "shape": "C1-C2-C3-O4 -137°; C2-C3-O4-C5 163°; C3-O4-C5-C6 -72°; O4-C5-C6-C7 118°; C6-C7-C8-C9 180°", "energy_above_the_lowest_ev": 0.046}
{"conformer": "5", "shape": "C1-C2-C3-O4 -12°; C2-C3-O4-C5 168°; C3-O4-C5-C6 -79°; O4-C5-C6-C7 -115°; C6-C7-C8-C9 179°", "energy_above_the_lowest_ev": 0.060}